**Reaction enthalpies from bond strengths, computed (gas phase, 298.15 K, bond dissociation enthalpies in kcal/mol, machine-learned potential, ±0.6 kcal/mol)**

CCc1cccc(C(=O)CC(=O)O)c1 + ClCl -> CCc1cccc(C(=O)CC(=O)O)c1Cl + Cl
Broken: C-H in CCc1cccc(C(=O)CC(=O)O)c1 111.9, Cl-Cl in ClCl 57.8
Formed: C-Cl in CCc1cccc(C(=O)CC(=O)O)c1Cl 91.7, H-Cl in Cl 103.0
ΔH = 169.7 - 194.7 = -25.0 kcal/mol